Computed reaction enthalpies from bond strengths (gas phase, 298.15 K, bond dissociation enthalpies in kJ/mol, machine-learned potential, ±2 kJ/mol):

CC(=O)OCC(=O)CN + Cl -> CC(=O)OCl + CC(=O)CN; broken O-C in CC(=O)OCC(=O)CN 340.6, Cl-H in Cl 431.1; formed O-Cl in CC(=O)OCl 196.7, C-H in CC(=O)CN 403.6; ΔH 771.7 - 600.3 = 171.4 kJ/mol

Cc1cccc(Br)c1 + OO -> OCc1cccc(Br)c1 + O; broken C-H in Cc1cccc(Br)c1 375.7, O-O in OO 209.5; formed C-O in OCc1cccc(Br)c1 340.1, H-O in O 496.4; ΔH 585.2 - 836.5 = -251.3 kJ/mol

CCC1CCN(CC)CC1 + OO -> CCN1CCC(C(C)O)CC1 + O; broken C-H in CCC1CCN(CC)CC1 413.2, O-O in OO 209.5; formed C-O in CCN1CCC(C(C)O)CC1 398.5, H-O in O 496.4; ΔH 622.7 - 894.9 = -272.2 kJ/mol

CN(C)CC(=O)c1cccc(-c2ccccc2)c1 + OO -> Oc1cccc(-c2ccccc2)c1 + CN(C)CC(=O)O; broken C-C in CN(C)CC(=O)c1cccc(-c2ccccc2)c1 403.7, O-O in OO 209.5; formed C-O in Oc1cccc(-c2ccccc2)c1 466.1, C-O in CN(C)CC(=O)O 452.6; ΔH 613.2 - 918.7 = -305.5 kJ/mol

COC(=O)COC(=O)C(N)C(C)=O + OO -> COO + CC(=O)C(N)C(=O)OCC(=O)O; broken O-C in COC(=O)COC(=O)C(N)C(C)=O 424.9, O-O in OO 209.5; formed O-O in COO 184.3, C-O in CC(=O)C(N)C(=O)OCC(=O)O 460.1; ΔH 634.4 - 644.4 = -10.0 kJ/mol

C#CC(=O)C=CCO + [H][H] -> O=CC=CCO + C#C; broken C-C in C#CC(=O)C=CCO 482.8, H-H in [H][H] 435.4; formed C-H in O=CC=CCO 378.1, C-H in C#C 557.2; ΔH 918.2 - 935.3 = -17.1 kJ/mol